Calculated positions (Å), relaxed molecules. Atoms in the order of the SMILES, hydrogens last

# CC#CNC(=S)NCN

18
CC#CNC(=S)NCN
C 0.469 3.612 0.626
C 0.620 2.193 0.939
C 0.760 1.028 1.221
N 0.884 -0.288 1.488
C 0.250 -1.286 0.780
S 0.461 -2.875 1.219
N -0.505 -0.862 -0.238
C -1.238 -1.776 -1.115
N -0.450 -2.528 -2.051
H 0.167 4.173 1.508
H -0.296 3.748 -0.135
H 1.400 4.032 0.249
H 1.457 -0.605 2.251
H -0.529 0.129 -0.422
H -1.957 -1.164 -1.656
H -1.776 -2.476 -0.480
H 0.100 -1.920 -2.641
H 0.182 -3.136 -1.545

Bonds of each atom but hydrogen, with their lengths:
C1: C2 1.461, H10 1.088, H11 1.088, H12 1.089
C2: C1 1.461, C3 1.207
C3: C2 1.207, N4 1.349
N4: C3 1.349, C5 1.378, H13 1.005
C5: N4 1.378, S6 1.662, N7 1.336
S6: C5 1.662
N7: C5 1.336, C8 1.463, H14 1.008
C8: N7 1.463, N9 1.436, H15 1.088, H16 1.088
N9: C8 1.436, H17 1.010, H18 1.012

# N#Cc1ccc(/C=C\C=N\[C@H]2CO2)cc1

25
N#Cc1ccc(/C=C\C=N\[C@H]2CO2)cc1
N -3.267 0.269 -4.752
C -2.453 0.457 -3.950
C -1.446 0.695 -2.957
C -0.714 -0.372 -2.436
C 0.259 -0.137 -1.476
C 0.511 1.160 -1.014
C 1.532 1.452 0.001
C 1.818 0.738 1.104
C 1.094 -0.437 1.569
N 1.523 -1.074 2.592
C 0.758 -2.182 3.039
C -0.499 -1.985 3.755
O -0.483 -2.494 2.411
C -0.212 2.222 -1.570
C -1.189 1.998 -2.525
H -0.901 -1.374 -2.791
H 0.847 -0.962 -1.103
H 2.099 2.362 -0.163
H 2.623 1.064 1.750
H 0.181 -0.739 1.061
H 1.368 -3.045 3.273
H -0.873 -0.973 3.851
H -0.813 -2.693 4.510
H -0.010 3.231 -1.238
H -1.751 2.821 -2.942

Bonds of each atom but hydrogen, with their lengths:
N1: C2 1.158
C2: N1 1.158, C3 1.434
C3: C2 1.434, C4 1.395, C15 1.397
C4: C3 1.395, C5 1.387, H16 1.079
C5: C4 1.387, C6 1.400, H17 1.080
C6: C5 1.400, C7 1.469, C14 1.400
C7: C6 1.469, C8 1.345, H18 1.085
C8: C7 1.345, C9 1.456, H19 1.082
C9: C8 1.456, N10 1.279, H20 1.088
N10: C9 1.279, C11 1.419
C11: N10 1.419, C12 1.460, O13 1.425, H21 1.082
C12: C11 1.460, O13 1.437, H22 1.083, H23 1.082
O13: C11 1.425, C12 1.437
C14: C6 1.400, C15 1.384, H24 1.081
C15: C3 1.397, C14 1.384, H25 1.080

C7=C8 Z: C6 and C9 on the same side
C9=N10 E: C8 and C11 on opposite sides

# CN(C)CC(=O)O/N=C/C=O

21
CN(C)CC(=O)O/N=C/C=O
C -1.096 2.498 1.061
N -1.818 1.304 0.655
C -2.441 1.447 -0.650
C -1.056 0.096 0.799
C 0.170 -0.038 -0.091
O 0.583 0.737 -0.891
O 0.758 -1.265 0.188
N 1.891 -1.505 -0.588
C 2.384 -2.645 -0.291
C 3.595 -3.040 -1.041
O 4.152 -4.095 -0.848
H -0.272 2.756 0.386
H -0.697 2.355 2.064
H -1.793 3.335 1.092
H -1.722 1.621 -1.457
H -3.012 0.547 -0.876
H -3.134 2.286 -0.616
H -1.693 -0.769 0.597
H -0.715 -0.006 1.831
H 1.967 -3.310 0.457
H 3.949 -2.308 -1.782

Bonds of each atom but hydrogen, with their lengths:
C1: N2 1.453, H12 1.096, H13 1.089, H14 1.090
N2: C1 1.453, C3 1.453, C4 1.435
C3: N2 1.453, H15 1.095, H16 1.090, H17 1.089
C4: N2 1.435, C5 1.521, H18 1.093, H19 1.092
C5: C4 1.521, O6 1.188, O7 1.389
O6: C5 1.188
O7: C5 1.389, N8 1.394
N8: O7 1.394, C9 1.277
C9: N8 1.277, C10 1.478, H20 1.084
C10: C9 1.478, O11 1.209, H21 1.100
O11: C10 1.209

N8=C9 E: O7 and C10 on opposite sides